Calculated proton affinities (isolated molecules, 298.15 K, ±2 kJ/mol)

NCc1cc(Cl)no1

ion formed          atom  proton affinity (kJ/mol)
[NH3+]Cc1cc(Cl)no1  N     871
NCc1cc(Cl)[nH+]o1   N     861

NC(N)c1ccccc1

ion formed          atom  proton affinity (kJ/mol)
NC([NH3+])c1ccccc1  N     937

C=CCNCC=C

ion formed      atom  proton affinity (kJ/mol)
C=CC[NH2+]CC=C  N     946

NCCCCCCCO

ion formed      atom  proton affinity (kJ/mol)
[NH3+]CCCCCCCO  N     974